## Bonds broken and formed, computed (gas phase, 298.15 K, bond dissociation enthalpies in kcal/mol, machine-learned potential, ±0.5 kcal/mol)

CC#CCOB(O)O + hydrogen peroxide (OO) → CC#CO + OCOB(O)O; broken C-C in CC#CCOB(O)O 119.8, O-O in hydrogen peroxide (OO) 50.1; formed C-O in CC#CO 120.5, C-O in OCOB(O)O 97.9; ΔH 169.9 - 218.4 = -48.5 kcal/mol